# Reaction energies, computed (gas phase, 298.15 K, ±1 kcal/mol)

{"reaction": "O=[N+]([O-])c1ccc(C2CCO2)cc1 + 3 [H][H] ⇌ Nc1ccc(C2CCO2)cc1 + 2 O", "reaction_enthalpy_kcal_per_mol": -109.0}
{"reaction": "O=[N+]([O-])c1ccc(C2CCO2)cc1 + O[N+](=O)[O-] ⇌ O=[N+]([O-])c1ccc(C2CCO2)cc1[N+](=O)[O-] + O", "reaction_enthalpy_kcal_per_mol": -19.3}
{"reaction": "CC(C)(CNO)C1CC(F)([N+](=O)[O-])CN1C(=O)OC1CCCC1 + C ⇌ CC(C)(C)C1CC(F)([N+](=O)[O-])CN1C(=O)OC1CCCC1 + CNO", "reaction_enthalpy_kcal_per_mol": 5.1}
{"reaction": "CC(C)(CNO)C1CC(F)([N+](=O)[O-])CN1C(=O)OC1CCCC1 + ClCl ⇌ CC(C)(CNO)C1CC(F)([N+](=O)[O-])CN1C(=O)OC1CCC(Cl)C1 + Cl", "reaction_enthalpy_kcal_per_mol": -29.4}